Interaction energies (calculated, isolated molecules, molecules kept rigid in the shapes that they have in contact, zero with the same shapes far apart, from a machine-learned potential, ±0.004 eV):

**FC=C=CCF and N, C···N**

{"distance_angstrom": 2.98, "interaction_energy_ev": -0.076}
{"distance_angstrom": 3.18, "interaction_energy_ev": -0.151}
{"distance_angstrom": 3.38, "interaction_energy_ev": -0.168}
{"distance_angstrom": 3.58, "interaction_energy_ev": -0.159}
{"distance_angstrom": 3.78, "interaction_energy_ev": -0.140}
{"distance_angstrom": 4.08, "interaction_energy_ev": -0.109}
{"distance_angstrom": 4.38, "interaction_energy_ev": -0.082}
{"distance_angstrom": 4.88, "interaction_energy_ev": -0.051}
{"distance_angstrom": 5.38, "interaction_energy_ev": -0.033}
{"distance_angstrom": 6.38, "interaction_energy_ev": -0.015}
{"distance_angstrom": 7.38, "interaction_energy_ev": -0.008}
{"distance_angstrom": 9.38, "interaction_energy_ev": -0.003}

**[Cl-] and C1CCOC1, Cl···C**

{"distance_angstrom": 3.08, "interaction_energy_ev": -0.380}
{"distance_angstrom": 3.28, "interaction_energy_ev": -0.470}
{"distance_angstrom": 3.48, "interaction_energy_ev": -0.492}
{"distance_angstrom": 3.68, "interaction_energy_ev": -0.478}
{"distance_angstrom": 3.88, "interaction_energy_ev": -0.445}
{"distance_angstrom": 4.18, "interaction_energy_ev": -0.386}
{"distance_angstrom": 4.48, "interaction_energy_ev": -0.327}
{"distance_angstrom": 4.98, "interaction_energy_ev": -0.244}
{"distance_angstrom": 5.48, "interaction_energy_ev": -0.185}
{"distance_angstrom": 6.48, "interaction_energy_ev": -0.113}
{"distance_angstrom": 7.48, "interaction_energy_ev": -0.070}
{"distance_angstrom": 9.48, "interaction_energy_ev": -0.037}

**CC[C@@H]1C=C1Cl and CC#N, Cl···C**

{"distance_angstrom": 3.49, "interaction_energy_ev": -0.082}
{"distance_angstrom": 3.69, "interaction_energy_ev": -0.138}
{"distance_angstrom": 3.89, "interaction_energy_ev": -0.151}
{"distance_angstrom": 4.09, "interaction_energy_ev": -0.143}
{"distance_angstrom": 4.29, "interaction_energy_ev": -0.127}
{"distance_angstrom": 4.59, "interaction_energy_ev": -0.101}
{"distance_angstrom": 4.89, "interaction_energy_ev": -0.078}
{"distance_angstrom": 5.39, "interaction_energy_ev": -0.051}
{"distance_angstrom": 5.89, "interaction_energy_ev": -0.034}
{"distance_angstrom": 6.89, "interaction_energy_ev": -0.016}
{"distance_angstrom": 7.89, "interaction_energy_ev": -0.009}
{"distance_angstrom": 9.89, "interaction_energy_ev": -0.004}

**OC=O and NN, H···N**

{"distance_angstrom": 1.33, "interaction_energy_ev": -0.176}
{"distance_angstrom": 1.53, "interaction_energy_ev": -0.567}
{"distance_angstrom": 1.73, "interaction_energy_ev": -0.650}
{"distance_angstrom": 1.93, "interaction_energy_ev": -0.607}
{"distance_angstrom": 2.13, "interaction_energy_ev": -0.520}
{"distance_angstrom": 2.43, "interaction_energy_ev": -0.384}
{"distance_angstrom": 2.73, "interaction_energy_ev": -0.275}
{"distance_angstrom": 3.23, "interaction_energy_ev": -0.156}
{"distance_angstrom": 3.73, "interaction_energy_ev": -0.092}
{"distance_angstrom": 4.73, "interaction_energy_ev": -0.037}
{"distance_angstrom": 5.73, "interaction_energy_ev": -0.017}
{"distance_angstrom": 7.73, "interaction_energy_ev": -0.005}

**C#CCC(=N)N and O, N···H**

{"distance_angstrom": 1.49, "interaction_energy_ev": -0.194}
{"distance_angstrom": 1.69, "interaction_energy_ev": -0.437}
{"distance_angstrom": 1.89, "interaction_energy_ev": -0.491}
{"distance_angstrom": 2.09, "interaction_energy_ev": -0.462}
{"distance_angstrom": 2.29, "interaction_energy_ev": -0.402}
{"distance_angstrom": 2.59, "interaction_energy_ev": -0.304}
{"distance_angstrom": 2.89, "interaction_energy_ev": -0.222}
{"distance_angstrom": 3.39, "interaction_energy_ev": -0.130}
{"distance_angstrom": 3.89, "interaction_energy_ev": -0.079}
{"distance_angstrom": 4.89, "interaction_energy_ev": -0.034}
{"distance_angstrom": 5.89, "interaction_energy_ev": -0.017}
{"distance_angstrom": 7.89, "interaction_energy_ev": -0.007}

**CC(=O)C[SiH3] and CCl, Si···Cl**

{"distance_angstrom": 3.35, "interaction_energy_ev": -0.151}
{"distance_angstrom": 3.55, "interaction_energy_ev": -0.203}
{"distance_angstrom": 3.75, "interaction_energy_ev": -0.215}
{"distance_angstrom": 3.95, "interaction_energy_ev": -0.205}
{"distance_angstrom": 4.15, "interaction_energy_ev": -0.186}
{"distance_angstrom": 4.45, "interaction_energy_ev": -0.152}
{"distance_angstrom": 4.75, "interaction_energy_ev": -0.120}
{"distance_angstrom": 5.25, "interaction_energy_ev": -0.080}
{"distance_angstrom": 5.75, "interaction_energy_ev": -0.053}
{"distance_angstrom": 6.75, "interaction_energy_ev": -0.026}
{"distance_angstrom": 7.75, "interaction_energy_ev": -0.014}
{"distance_angstrom": 9.75, "interaction_energy_ev": -0.006}